Geometry, computed (gas phase, Å, at the energy minimum)

24
C9H12O3
O 3.21 -1.63 -1.66
H 3.30 0.25 -0.77
C -1.87 0.36 -0.39
H 0.27 1.26 2.07
H -3.90 0.33 2.33
H 0.38 1.26 -1.58
C -0.67 0.74 0.21
C -3.00 0.44 1.74
C -3.03 0.21 0.37
C -1.81 0.82 2.35
H 2.56 0.14 -2.38
C 2.66 -0.35 -1.42
O 1.55 -1.12 0.47
H -1.78 1.00 3.42
H -3.95 -0.08 -0.11
H 0.70 -1.28 0.89
H 3.30 -2.05 -0.80
C 1.29 -0.49 -0.77
H 1.01 -2.03 -1.87
O 0.46 -1.30 -1.57
H 1.29 1.53 -0.09
H -1.90 0.17 -1.45
C -0.65 0.96 1.59
C 0.59 0.85 -0.59
SMILES: OCC(O)(O)Cc1ccccc1

28
C9H12N2O4S
H 0.68 1.90 2.45
O -0.58 0.62 1.53
N 0.84 -3.76 -1.31
H -2.43 -1.16 2.89
C -1.80 -1.47 2.07
C 0.58 0.83 2.34
H -1.34 3.67 -1.32
H 1.01 -4.30 -2.14
C 1.01 2.04 -1.72
H 0.44 0.35 3.31
C 0.33 0.73 -1.48
H -1.20 4.14 0.38
C -0.98 3.36 -0.34
H 0.60 2.48 -2.63
H 1.46 0.42 1.85
C 0.62 -1.43 -0.64
C 1.11 -2.41 -1.41
H 2.09 1.90 -1.84
C -0.35 -1.56 0.42
H 0.03 -4.03 -0.79
O -0.95 -2.77 0.58
O 1.15 -0.15 -0.84
C -0.86 -0.69 1.34
H -1.44 2.43 -0.03
O -0.79 0.47 -1.81
S 0.82 3.20 -0.35
N -1.87 -2.70 1.63
H 1.83 -2.13 -2.16
SMILES: COc1cnoc1/C(=C\N)OC(=O)CSC

22
C9H10O3
C 0.37 1.42 -0.25
O 1.93 2.51 -1.75
H -2.98 -2.01 1.22
H -2.68 -1.39 -0.41
C -0.99 -2.28 0.53
H 1.10 -1.13 1.99
C 0.25 -1.56 -0.00
C -2.27 -1.49 0.59
O 1.70 3.29 0.34
H -0.51 2.02 0.02
C 1.42 2.44 -0.67
C 0.77 -0.65 1.08
H 0.98 -2.35 -0.19
O -0.92 -3.43 0.90
H -0.16 0.98 -2.34
H -2.08 -0.49 0.97
C 0.03 0.51 -1.39
C 0.81 0.67 0.98
H 1.18 1.27 1.80
H -0.28 -1.41 -2.14
C -0.03 -0.81 -1.28
H 2.36 3.90 -0.00
SMILES: CC(=O)[C@@H]1C=C[C@@H](C(=O)O)C=C1